**Acidities, computed (gas phase, 298.15 K, from a machine-learned potential, ±0.5 kcal/mol)**

**acetyl phosphate, CC(=O)OP(=O)(O)O**

ion formed: atom, deprotonation enthalpy (kcal/mol)
CC(=O)OP(=O)([O-])O: O, 320.7
[CH2-]C(=O)OP(=O)(O)O: C, 339.3

**CCC(=O)OP(=O)(O)O**

CCC(=O)OP(=O)([O-])O: O, 321.9

**NCC(=O)OP(=O)(O)O**

NCC(=O)OP(=O)([O-])O: O, 319.5

**O=C(CF)OP(=O)(O)O**

O=C(CF)OP(=O)([O-])O: O, 314.8

**O=C(CO)OP(=O)(O)O**

O=C(CO)OP(=O)([O-])O: O, 313.6

**C=C(C)CC(=O)S**

C=C(C)CC(=O)[S-]: S, 334.1
C=C(C)[CH-]C(=O)S: C, 346.9